# Bond strengths, calculated (gas phase, 298.15 K, from a machine-learned potential, ±0.02 eV)

## COC(CCCl)Cc1ccccc1

{"bond": "C-H", "radicals_formed": "COC(CCCl)Cc1cc[c]cc1 + [H]", "bond_dissociation_enthalpy_ev": 4.892}
{"bond": "C-H", "radicals_formed": "COC(CCCl)Cc1c[c]ccc1 + [H]", "bond_dissociation_enthalpy_ev": 4.877}
{"bond": "C-H", "radicals_formed": "COC(CCCl)Cc1[c]cccc1 + [H]", "bond_dissociation_enthalpy_ev": 4.875}
{"bond": "C-C", "radicals_formed": "[CH2]C(CCCl)OC + [c]1ccccc1", "bond_dissociation_enthalpy_ev": 4.481}
{"bond": "C-H", "radicals_formed": "COC([CH]CCl)Cc1ccccc1 + [H]", "bond_dissociation_enthalpy_ev": 4.293}
{"bond": "C-H", "radicals_formed": "COC(C[CH]Cl)Cc1ccccc1 + [H]", "bond_dissociation_enthalpy_ev": 4.258}
{"bond": "C-H", "radicals_formed": "[CH2]OC(CCCl)Cc1ccccc1 + [H]", "bond_dissociation_enthalpy_ev": 4.157}
{"bond": "C-H", "radicals_formed": "CO[C](CCCl)Cc1ccccc1 + [H]", "bond_dissociation_enthalpy_ev": 4.141}
{"bond": "C-C", "radicals_formed": "[CH2]C(Cc1ccccc1)OC + [CH2]Cl", "bond_dissociation_enthalpy_ev": 3.907}
{"bond": "C-H", "radicals_formed": "COC([CH]c1ccccc1)CCCl + [H]", "bond_dissociation_enthalpy_ev": 3.819}
{"bond": "C-O", "radicals_formed": "C[O] + ClCC[CH]Cc1ccccc1", "bond_dissociation_enthalpy_ev": 3.790}
{"bond": "C-C", "radicals_formed": "CO[CH]Cc1ccccc1 + [CH2]CCl", "bond_dissociation_enthalpy_ev": 3.762}
{"bond": "C-Cl", "radicals_formed": "[CH2]CC(Cc1ccccc1)OC + [Cl]", "bond_dissociation_enthalpy_ev": 3.725}
{"bond": "C-O", "radicals_formed": "[CH3] + [O]C(CCCl)Cc1ccccc1", "bond_dissociation_enthalpy_ev": 3.642}
{"bond": "C-C", "radicals_formed": "CO[CH]CCCl + [CH2]c1ccccc1", "bond_dissociation_enthalpy_ev": 3.229}

## COC(CN)CCF

{"bond": "C-F", "radicals_formed": "[CH2]CC(CN)OC + [F]", "bond_dissociation_enthalpy_ev": 4.900}
{"bond": "N-H", "radicals_formed": "COC(C[NH])CCF + [H]", "bond_dissociation_enthalpy_ev": 4.370}
{"bond": "C-H", "radicals_formed": "COC([CH]CF)CN + [H]", "bond_dissociation_enthalpy_ev": 4.345}
{"bond": "C-H", "radicals_formed": "COC(CN)C[CH]F + [H]", "bond_dissociation_enthalpy_ev": 4.322}
{"bond": "C-H", "radicals_formed": "[CH2]OC(CN)CCF + [H]", "bond_dissociation_enthalpy_ev": 4.134}
{"bond": "C-H", "radicals_formed": "CO[C](CN)CCF + [H]", "bond_dissociation_enthalpy_ev": 4.126}
{"bond": "C-C", "radicals_formed": "[CH2]C(CN)OC + [CH2]F", "bond_dissociation_enthalpy_ev": 3.980}
{"bond": "C-H", "radicals_formed": "COC([CH]N)CCF + [H]", "bond_dissociation_enthalpy_ev": 3.920}
{"bond": "C-O", "radicals_formed": "C[O] + NC[CH]CCF", "bond_dissociation_enthalpy_ev": 3.781}
{"bond": "C-C", "radicals_formed": "CO[CH]CN + [CH2]CF", "bond_dissociation_enthalpy_ev": 3.765}
{"bond": "C-N", "radicals_formed": "[CH2]C(CCF)OC + [NH2]", "bond_dissociation_enthalpy_ev": 3.728}
{"bond": "C-O", "radicals_formed": "[CH3] + NCC([O])CCF", "bond_dissociation_enthalpy_ev": 3.588}
{"bond": "C-C", "radicals_formed": "CO[CH]CCF + [CH2]N", "bond_dissociation_enthalpy_ev": 3.424}

## COC(CN)CCO

{"bond": "O-H", "radicals_formed": "COC(CN)CC[O] + [H]", "bond_dissociation_enthalpy_ev": 4.643}
{"bond": "N-H", "radicals_formed": "COC(C[NH])CCO + [H]", "bond_dissociation_enthalpy_ev": 4.372}
{"bond": "C-H", "radicals_formed": "COC([CH]CO)CN + [H]", "bond_dissociation_enthalpy_ev": 4.286}
{"bond": "C-H", "radicals_formed": "[CH2]OC(CN)CCO + [H]", "bond_dissociation_enthalpy_ev": 4.213}
{"bond": "C-O", "radicals_formed": "[CH2]CC(CN)OC + [OH]", "bond_dissociation_enthalpy_ev": 4.151}
{"bond": "C-H", "radicals_formed": "COC([CH]N)CCO + [H]", "bond_dissociation_enthalpy_ev": 4.091}
{"bond": "C-H", "radicals_formed": "CO[C](CN)CCO + [H]", "bond_dissociation_enthalpy_ev": 4.008}
{"bond": "C-H", "radicals_formed": "COC(CN)C[CH]O + [H]", "bond_dissociation_enthalpy_ev": 3.973}
{"bond": "C-C", "radicals_formed": "[CH2]C(CN)OC + [CH2]O", "bond_dissociation_enthalpy_ev": 3.815}
{"bond": "C-C", "radicals_formed": "CO[CH]CN + [CH2]CO", "bond_dissociation_enthalpy_ev": 3.807}
{"bond": "C-N", "radicals_formed": "[CH2]C(CCO)OC + [NH2]", "bond_dissociation_enthalpy_ev": 3.742}
{"bond": "C-O", "radicals_formed": "C[O] + NC[CH]CCO", "bond_dissociation_enthalpy_ev": 3.680}
{"bond": "C-O", "radicals_formed": "[CH3] + NCC([O])CCO", "bond_dissociation_enthalpy_ev": 3.624}
{"bond": "C-C", "radicals_formed": "CO[CH]CCO + [CH2]N", "bond_dissociation_enthalpy_ev": 3.449}

## COC(CO)CCCN

{"bond": "O-H", "radicals_formed": "COC(C[O])CCCN + [H]", "bond_dissociation_enthalpy_ev": 4.598}
{"bond": "N-H", "radicals_formed": "COC(CO)CCC[NH] + [H]", "bond_dissociation_enthalpy_ev": 4.302}
{"bond": "C-H", "radicals_formed": "COC(CO)C[CH]CN + [H]", "bond_dissociation_enthalpy_ev": 4.278}
{"bond": "C-H", "radicals_formed": "COC([CH]CCN)CO + [H]", "bond_dissociation_enthalpy_ev": 4.191}
{"bond": "C-H", "radicals_formed": "[CH2]OC(CO)CCCN + [H]", "bond_dissociation_enthalpy_ev": 4.163}
{"bond": "C-O", "radicals_formed": "[CH2]C(CCCN)OC + [OH]", "bond_dissociation_enthalpy_ev": 4.148}
{"bond": "C-H", "radicals_formed": "COC([CH]O)CCCN + [H]", "bond_dissociation_enthalpy_ev": 4.044}
{"bond": "C-H", "radicals_formed": "COC(CO)CC[CH]N + [H]", "bond_dissociation_enthalpy_ev": 4.012}
{"bond": "C-H", "radicals_formed": "CO[C](CO)CCCN + [H]", "bond_dissociation_enthalpy_ev": 3.976}
{"bond": "C-C", "radicals_formed": "[CH2]C(CO)OC + [CH2]CN", "bond_dissociation_enthalpy_ev": 3.859}
{"bond": "C-C", "radicals_formed": "CO[CH]CO + [CH2]CCN", "bond_dissociation_enthalpy_ev": 3.741}
{"bond": "C-N", "radicals_formed": "[CH2]CCC(CO)OC + [NH2]", "bond_dissociation_enthalpy_ev": 3.718}
{"bond": "C-O", "radicals_formed": "C[O] + NCCC[CH]CO", "bond_dissociation_enthalpy_ev": 3.651}
{"bond": "C-O", "radicals_formed": "[CH3] + NCCCC([O])CO", "bond_dissociation_enthalpy_ev": 3.646}
{"bond": "C-C", "radicals_formed": "CO[CH]CCCN + [CH2]O", "bond_dissociation_enthalpy_ev": 3.627}
{"bond": "C-C", "radicals_formed": "[CH2]CC(CO)OC + [CH2]N", "bond_dissociation_enthalpy_ev": 3.545}

## COC(CO)CCc1ccccc1

{"bond": "C-H", "radicals_formed": "COC(CO)CCc1cc[c]cc1 + [H]", "bond_dissociation_enthalpy_ev": 4.831}
{"bond": "C-H", "radicals_formed": "COC(CO)CCc1c[c]ccc1 + [H]", "bond_dissociation_enthalpy_ev": 4.809}
{"bond": "C-H", "radicals_formed": "COC(CO)CCc1[c]cccc1 + [H]", "bond_dissociation_enthalpy_ev": 4.807}
{"bond": "O-H", "radicals_formed": "COC(C[O])CCc1ccccc1 + [H]", "bond_dissociation_enthalpy_ev": 4.591}
{"bond": "C-C", "radicals_formed": "[CH2]CC(CO)OC + [c]1ccccc1", "bond_dissociation_enthalpy_ev": 4.412}
{"bond": "C-H", "radicals_formed": "COC([CH]Cc1ccccc1)CO + [H]", "bond_dissociation_enthalpy_ev": 4.248}
{"bond": "C-H", "radicals_formed": "COC([CH]O)CCc1ccccc1 + [H]", "bond_dissociation_enthalpy_ev": 4.135}
{"bond": "C-H", "radicals_formed": "CO[C](CO)CCc1ccccc1 + [H]", "bond_dissociation_enthalpy_ev": 4.112}
{"bond": "C-H", "radicals_formed": "[CH2]OC(CO)CCc1ccccc1 + [H]", "bond_dissociation_enthalpy_ev": 4.076}
{"bond": "C-O", "radicals_formed": "[CH2]C(CCc1ccccc1)OC + [OH]", "bond_dissociation_enthalpy_ev": 4.065}
{"bond": "C-O", "radicals_formed": "C[O] + OC[CH]CCc1ccccc1", "bond_dissociation_enthalpy_ev": 3.786}
{"bond": "C-H", "radicals_formed": "COC(CO)C[CH]c1ccccc1 + [H]", "bond_dissociation_enthalpy_ev": 3.782}
{"bond": "C-C", "radicals_formed": "CO[CH]CO + [CH2]Cc1ccccc1", "bond_dissociation_enthalpy_ev": 3.733}
{"bond": "C-C", "radicals_formed": "CO[CH]CCc1ccccc1 + [CH2]O", "bond_dissociation_enthalpy_ev": 3.582}
{"bond": "C-O", "radicals_formed": "[CH3] + [O]C(CO)CCc1ccccc1", "bond_dissociation_enthalpy_ev": 3.550}
{"bond": "C-C", "radicals_formed": "[CH2]C(CO)OC + [CH2]c1ccccc1", "bond_dissociation_enthalpy_ev": 3.306}

## COCC(CCCc1ccccc1)C(=O)OC

{"bond": "C-H", "radicals_formed": "COCC(CCCc1cc[c]cc1)C(=O)OC + [H]", "bond_dissociation_enthalpy_ev": 4.894}
{"bond": "C-H", "radicals_formed": "COCC(CCCc1[c]cccc1)C(=O)OC + [H]", "bond_dissociation_enthalpy_ev": 4.879}
{"bond": "C-H", "radicals_formed": "COCC(CCCc1c[c]ccc1)C(=O)OC + [H]", "bond_dissociation_enthalpy_ev": 4.878}
{"bond": "C-C", "radicals_formed": "[CH2]CCC(COC)C(=O)OC + [c]1ccccc1", "bond_dissociation_enthalpy_ev": 4.463}
{"bond": "C-O", "radicals_formed": "COCC([C]=O)CCCc1ccccc1 + C[O]", "bond_dissociation_enthalpy_ev": 4.381}
{"bond": "C-H", "radicals_formed": "[CH2]OC(=O)C(CCCc1ccccc1)COC + [H]", "bond_dissociation_enthalpy_ev": 4.311}
{"bond": "C-H", "radicals_formed": "COCC([CH]CCc1ccccc1)C(=O)OC + [H]", "bond_dissociation_enthalpy_ev": 4.276}
{"bond": "C-H", "radicals_formed": "COCC(C[CH]Cc1ccccc1)C(=O)OC + [H]", "bond_dissociation_enthalpy_ev": 4.259}
{"bond": "C-H", "radicals_formed": "[CH2]OCC(CCCc1ccccc1)C(=O)OC + [H]", "bond_dissociation_enthalpy_ev": 4.175}
{"bond": "C-H", "radicals_formed": "CO[CH]C(CCCc1ccccc1)C(=O)OC + [H]", "bond_dissociation_enthalpy_ev": 4.158}
{"bond": "C-C", "radicals_formed": "COC[CH]CCCc1ccccc1 + CO[C]=O", "bond_dissociation_enthalpy_ev": 4.050}
{"bond": "C-C", "radicals_formed": "[CH2]C(COC)C(=O)OC + [CH2]Cc1ccccc1", "bond_dissociation_enthalpy_ev": 3.938}
{"bond": "C-H", "radicals_formed": "COC[C](CCCc1ccccc1)C(=O)OC + [H]", "bond_dissociation_enthalpy_ev": 3.917}
{"bond": "C-H", "radicals_formed": "COCC(CC[CH]c1ccccc1)C(=O)OC + [H]", "bond_dissociation_enthalpy_ev": 3.850}
{"bond": "C-O", "radicals_formed": "COCC(CCCc1ccccc1)C([O])=O + [CH3]", "bond_dissociation_enthalpy_ev": 3.820}
{"bond": "C-O", "radicals_formed": "C[O] + [CH2]C(CCCc1ccccc1)C(=O)OC", "bond_dissociation_enthalpy_ev": 3.756}
{"bond": "C-C", "radicals_formed": "COC[CH]C(=O)OC + [CH2]CCc1ccccc1", "bond_dissociation_enthalpy_ev": 3.661}
{"bond": "C-O", "radicals_formed": "[CH3] + COC(=O)C(C[O])CCCc1ccccc1", "bond_dissociation_enthalpy_ev": 3.640}
{"bond": "C-C", "radicals_formed": "[CH2]OC + COC(=O)[CH]CCCc1ccccc1", "bond_dissociation_enthalpy_ev": 3.436}
{"bond": "C-C", "radicals_formed": "[CH2]CC(COC)C(=O)OC + [CH2]c1ccccc1", "bond_dissociation_enthalpy_ev": 3.373}